# Tautomers, calculated (gas phase, 298.15 K, ±0.018 eV)

{"tautomer_a": "CC#Cc1cc(S)no1", "tautomer_b": "CC#Cc1cc(=S)[nH]o1", "delta_h_a_to_b_ev": 0.417, "delta_g_a_to_b_ev": 0.431}